# Heats of reaction (computed, isolated molecules, 298.15 K, ±0.6 kcal/mol)

reaction: heat of reaction (kcal/mol)
CSC=CC1CC1C + O -> CSC(O)CC1CC1C: -10.1
CSC=CC1CC1C + [H][H] -> CSC=CCC(C)C: -35.4
SCc1ccco1 + ClCl -> SCc1occc1Cl + Cl: -26.7
SCc1ccco1 + O[N+](=O)[O-] -> O=[N+]([O-])c1ccoc1CS + O: -28.8